## Tautomers (computed, isolated molecules, 298.15 K, machine-learned potential, ±2 kJ/mol)

tautomer A	tautomer B	ΔH (A to B) (kJ/mol)	ΔG (A to B) (kJ/mol)	B at equilibrium (%)
CN(CN)C(=O)CN	CN(CN)C(O)=CN	90.1	97.9	<1
CN(CN)C(=O)CN	CN(CN)C(O)C=N	87.1	93.7	<1
CC(C)c1cc(C(=O)O)nc(O)n1	CC(C)c1cc(C(=O)O)nc(=O)[nH]1	8.7	7.8	4
CC(C)c1cc(C(=O)O)nc(O)n1	C=C(C)C1=CC(C(=O)O)N=C(O)N1	112.9	110.8	<1
CC(C)c1cc(C(=O)O)nc(O)n1	C=C(C)C1=CC(=C(O)O)N=C(O)N1	161.7	158.6	<1
CC(C)c1cc(C(=O)O)nc(O)n1	C=C(C)C1=CC(=C(O)O)NC(=O)N1	130.4	125.8	<1